Relaxed molecules: computed positions (Å); atoms in the order of the SMILES, hydrogens last

atom  x (Å)   y (Å)   z (Å)
N1    0.135   3.347   0.317
C2    0.414   2.674   -0.954
Si3   -1.206  2.229   -1.833
C4    1.160   1.368   -0.767
O5    1.647   0.782   -1.726
N6    1.199   0.905   0.501
C7    1.698   -0.424  0.805
C8    0.617   -1.473  0.753
C9    0.091   -1.874  -0.477
C10   -0.929  -2.812  -0.539
C11   -1.422  -3.357  0.641
Cl12  -2.691  -4.534  0.569
C13   -0.914  -2.979  1.875
C14   0.106   -2.034  1.920
H15   -0.604  4.029   0.217
H16   0.952   3.843   0.650
H17   1.015   3.263   -1.654
H18   -0.953  1.874   -3.237
H19   -1.849  1.109   -1.120
H20   -2.080  3.421   -1.761
H21   0.641   1.412   1.170
H22   2.472   -0.643  0.073
H23   2.153   -0.404  1.794
H24   0.486   -1.440  -1.387
H25   -1.338  -3.126  -1.487
H26   -1.309  -3.417  2.779
H27   0.508   -1.735  2.879

Bonds of each atom but hydrogen, with their lengths:
N1: C2 1.465, H15 1.011, H16 1.012
C2: N1 1.465, Si3 1.896, C4 1.516, H17 1.095
Si3: C2 1.896, H18 1.470, H19 1.475, H20 1.480
C4: C2 1.516, O5 1.225, N6 1.350
O5: C4 1.225
N6: C4 1.350, C7 1.452, H21 1.008
C7: N6 1.452, C8 1.507, H22 1.088, H23 1.089
C8: C7 1.507, C9 1.397, C14 1.392
C9: C8 1.397, C10 1.387, H24 1.083
C10: C9 1.387, C11 1.390, H25 1.079
C11: C10 1.390, Cl12 1.732, C13 1.387
Cl12: C11 1.732
C13: C11 1.387, C14 1.391, H26 1.079
C14: C8 1.392, C13 1.391, H27 1.082

Double bond: C4=O5
Aromatic bonds: C8:C9, C8:C14, C9:C10, C10:C11, C11:C13, C13:C14

C2 [C@H]: H17, Si3, C4 anticlockwise seen from N1

SMILES: N[C@H]([SiH3])C(=O)NCc1ccc(Cl)cc1


atom  x (Å)   y (Å)   z (Å)
C1    1.958   6.827   -0.757
C2    2.069   5.528   -0.104
C3    2.153   4.445   0.428
C4    2.270   3.184   1.075
C5    1.606   2.078   0.680
C6    1.727   0.804   1.341
C7    1.052   -0.300  0.952
C8    1.202   -1.586  1.591
C9    0.495   -2.706  1.325
C10   -0.650  -2.843  0.420
C11   -1.636  -1.860  0.284
C12   -2.712  -2.031  -0.574
C13   -2.843  -3.197  -1.328
N14   -3.956  -3.394  -2.148
C15   -1.880  -4.199  -1.180
C16   -0.813  -4.022  -0.315
H17   2.171   6.742   -1.822
H18   0.954   7.231   -0.642
H19   2.662   7.537   -0.325
H20   2.932   3.128   1.931
H21   0.945   2.138   -0.177
H22   2.393   0.746   2.197
H23   0.390   -0.228  0.097
H24   1.995   -1.659  2.327
H25   0.807   -3.618  1.821
H26   -1.579  -0.963  0.884
H27   -3.470  -1.261  -0.647
H28   -3.807  -4.046  -2.899
H29   -4.381  -2.544  -2.479
H30   -1.977  -5.120  -1.740
H31   -0.078  -4.812  -0.215

Bonds of each atom but hydrogen, with their lengths:
C1: C2 1.458, H17 1.089, H18 1.088, H19 1.089
C2: C1 1.458, C3 1.210
C3: C2 1.210, C4 1.422
C4: C3 1.422, C5 1.349, H20 1.084
C5: C4 1.349, C6 1.440, H21 1.084
C6: C5 1.440, C7 1.351, H22 1.086
C7: C6 1.351, C8 1.444, H23 1.084
C8: C7 1.444, C9 1.351, H24 1.084
C9: C8 1.351, C10 1.466, H25 1.084
C10: C9 1.466, C11 1.399, C16 1.399
C11: C10 1.399, C12 1.387, H26 1.081
C12: C11 1.387, C13 1.395, H27 1.083
C13: C12 1.395, N14 1.396, C15 1.398
N14: C13 1.396, H28 1.006, H29 1.006
C15: C13 1.398, C16 1.385, H30 1.082
C16: C10 1.399, C15 1.385, H31 1.084

Double bonds: C4=C5, C6=C7, C8=C9
Triple bond: C2#C3
Aromatic bonds: C10:C11, C10:C16, C11:C12, C12:C13, C13:C15, C15:C16

C4=C5 E: C3 and C6 on opposite sides
C6=C7 E: C5 and C8 on opposite sides
C8=C9 Z: C7 and C10 on the same side

SMILES: CC#C/C=C/C=C/C=C\c1ccc(N)cc1


atom  x (Å)   y (Å)   z (Å)
O1    2.168   -1.196  0.170
C2    1.038   -1.112  0.578
C3    0.044   -0.105  0.150
C4    0.356   0.760   -0.815
C5    -0.579  1.809   -1.317
O6    -1.835  1.618   -0.794
F7    -0.621  1.715   -2.701
C8    0.532   -2.109  1.639
F9    0.149   -1.445  2.736
F10   -0.533  -2.768  1.172
F11   1.456   -2.985  1.977
H12   -0.927  -0.094  0.621
H13   1.333   0.729   -1.281
H14   -0.197  2.812   -1.108
H15   -2.385  2.368   -1.028

Bonds of each atom but hydrogen, with their lengths:
O1: C2 1.204
C2: O1 1.204, C3 1.478, C8 1.541
C3: C2 1.478, C4 1.333, H12 1.079
C4: C3 1.333, C5 1.492, H13 1.083
C5: C4 1.492, O6 1.374, F7 1.388, H14 1.093
O6: C5 1.374, H15 0.959
F7: C5 1.388
C8: C2 1.541, F9 1.338, F10 1.337, F11 1.317
F9: C8 1.338
F10: C8 1.337
F11: C8 1.317

Double bonds: O1=C2, C3=C4

C5 [C@H]: H14, O6, F7 anticlockwise seen from C4
C3=C4 E: C2 and C5 on opposite sides

SMILES: O=C(/C=C/[C@H](O)F)C(F)(F)F


atom  x (Å)   y (Å)   z (Å)
N1    -1.842  1.059   0.270
C2    -1.465  0.239   -0.733
O3    -2.165  -0.057  -1.680
C4    -0.068  -0.334  -0.622
O5    0.619   0.219   0.490
C6    1.889   -0.284  0.657
Cl7   1.886   -1.988  1.244
H8    -2.774  1.429   0.260
H9    -1.224  1.242   1.037
H10   -0.157  -1.416  -0.519
H11   0.462   -0.112  -1.552
H12   2.454   -0.296  -0.274
H13   2.385   0.302   1.420

Bonds of each atom but hydrogen, with their lengths:
N1: C2 1.349, H8 1.003, H9 1.002
C2: N1 1.349, O3 1.214, C4 1.514
O3: C2 1.214
C4: C2 1.514, O5 1.419, H10 1.091, H11 1.093
O5: C4 1.419, C6 1.376
C6: O5 1.376, Cl7 1.802, H12 1.089, H13 1.082
Cl7: C6 1.802

Double bond: C2=O3

SMILES: NC(=O)COCCl